Reaction thermochemistry, computed (gas phase, 298.15 K, ±0.02 to 0.04 eV):

reaction	reaction enthalpy (eV)
CCC1CCOCC1C(=O)N(CO)c1ccccc1 + water, O = CCC1CCOCC1C(=O)O + OCNc1ccccc1	0.215
CC(=O)NC1CCN(S(C)(=O)=O)C1 + methane, C = ethane, CC + CS(=O)(=O)N1CCC(NC=O)C1	0.368
O=C(S)C=CC(O)F + hydrogen chloride, Cl = O=C(S)CC(Cl)C(O)F	-0.702
CC(=O)OCNS(=O)(=O)c1cccc([N+](=O)[O-])c1 + chlorine, ClCl = CC(=O)OC(Cl)NS(=O)(=O)c1cccc([N+](=O)[O-])c1 + hydrogen chloride, Cl	-1.186
C=CCN=C=O + water, O = O=C=NCCCO	-0.491
COCC(=O)NCCO = COCC(=O)NCC=O + hydrogen, [H][H]	0.825
C=CC#CCOC(F)(F)F + bromine, BrBr = FC(F)(F)OCC#CC(Br)CBr	-1.009
Oc1ccc2cc(F)oc2c1 + nitric acid, O[N+](=O)[O-] = O=[N+]([O-])c1cc2cc(F)oc2cc1O + water, O	-1.445